Enthalpies of isomers of C11H14O2, calculated (gas phase, 298.15 K, ±1 kJ/mol):

isomer: relative enthalpy (kJ/mol)
- O=C(O)/C=C/C=C\C=C/C1CCC1: 13
- O=C(O)/C=C/C=C\C=C\C1CCC1: 6
- O=C(O)/C=C/C=C/C=C\C1CCC1: 5
- O=C(O)/C=C/C=C/C=C/C1CCC1: 0